**Geometry and vibrations of C#C[C@H]1O[C@H]2CCC[C@@H](CN)[C@H]2S1, C10H15NOS, computed (isolated molecules, Å, at the energy minimum)**

28
C10H15NOS
C 0.60 -0.50 1.31
H -1.46 -1.02 0.99
S -1.31 1.24 0.22
H 0.76 -1.01 -2.62
H -0.55 -2.09 -0.91
C -0.68 -0.45 0.48
H -3.19 0.74 -1.25
H 1.40 0.11 3.20
H 2.71 -0.17 1.12
H 0.76 -1.56 1.54
C -2.10 0.71 -1.37
H 2.07 -1.81 -0.64
C -1.72 1.61 -2.46
H -1.19 3.02 -4.15
H -0.66 -1.10 3.68
H 0.60 0.56 -1.86
C 1.82 -0.02 0.52
C 1.94 -0.74 -0.82
C -0.55 -1.00 -0.94
H 2.82 -0.40 -1.35
O -1.75 -0.64 -1.61
C 0.70 -0.50 -1.66
H 0.40 1.32 2.42
H 1.73 1.06 0.34
N -0.65 -0.11 3.49
H -1.53 0.13 3.05
C -1.44 2.36 -3.35
C 0.47 0.25 2.63

Harmonic vibrations (cm^-1): 60, 69, 109, 136, 178, 185, 196, 230, 295, 312, 349, 372, 395, 439, 471, 488, 526, 557, 585, 635, 646, 676, 706, 790, 823, 838, 866, 899, 913, 932, 946, 968, 1009, 1040, 1071, 1086, 1099, 1116, 1127, 1157, 1174, 1193, 1233, 1237, 1255, 1307, 1310, 1315, 1345, 1353, 1368, 1375, 1381, 1390, 1400, 1406, 1412, 1486, 1494, 1499, 1504, 1662, 2169, 2980, 3017, 3030, 3035, 3052, 3057, 3066, 3075, 3081, 3086, 3090, 3108, 3461, 3499, 3588
Zero-point energy: 149.8 kcal/mol
Entropy at 298.15 K (vibrations below 60 cm^-1 counted as 60): 461.4 J/(mol K)
Rotational constants (GHz): 1.126, 0.566, 0.464